**Reaction enthalpies from bond strengths, computed (isolated molecules, 298.15 K, bond dissociation enthalpies in kJ/mol, from a machine-learned potential, ±2 kJ/mol)**

Sc1cncc(Br)c1 + hydrogen chloride, Cl -> Sc1cc(Br)cnc1Cl + hydrogen, [H][H]; broken C-H in Sc1cncc(Br)c1 451.1, Cl-H in hydrogen chloride, Cl 431.1; formed C-Cl in Sc1cc(Br)cnc1Cl 388.5, H-H in hydrogen, [H][H] 435.4; ΔH 882.2 - 823.9 = 58.3 kJ/mol

O=CC1=CCC1 + chlorine, ClCl -> O=CC1=CCC1Cl + hydrogen chloride, Cl; broken C-H in O=CC1=CCC1 391.6, Cl-Cl in chlorine, ClCl 242.0; formed C-Cl in O=CC1=CCC1Cl 322.4, H-Cl in hydrogen chloride, Cl 431.1; ΔH 633.6 - 753.5 = -119.9 kJ/mol